# Deprotonation enthalpies, computed (gas phase, 298.15 K, from a machine-learned potential, ±0.02 eV)

## CSCCc1cccc(C(=O)O)c1

ion formed: atom | deprotonation enthalpy (eV)
CSCCc1cccc(C(=O)[O-])c1: O | 14.643

## CSCCc1cccc(C(N)=O)c1

CSCCc1cccc(C([NH-])=O)c1: N | 15.255

## CSCCc1cccc(O)c1

CSCCc1cccc([O-])c1: O | 14.981

## CSCCc1cccc(OC(C)=O)c1

[CH2-]C(=O)Oc1cccc(CCSC)c1: C | 15.536

## CSCCc1cccc(S(C)(=O)=O)c1

[CH2-]S(=O)(=O)c1cccc(CCSC)c1: C | 15.710